Calculated geometry and vibrations (gas phase, Å, at the energy minimum):

FC(F)(F)Oc1ccc2nncc(CCOc3cnco3)c2c1, C14H10F3N3O3:

33
FC(F)(F)Oc1ccc2nncc(CCOc3cnco3)c2c1 C14H10F3N3O3
H 2.950 2.496 -1.277
C 1.789 0.765 -0.791
C 0.725 -2.255 1.101
C 0.873 0.912 -1.973
N -4.122 2.663 0.102
F -1.982 -2.395 0.292
C 2.605 -1.253 2.210
H -0.024 -1.313 -0.665
C -2.932 2.652 -0.631
H -0.975 1.858 -2.565
O -1.170 0.894 -0.754
H 0.604 -0.062 -2.384
C -1.168 -3.446 0.303
H 1.398 1.458 -2.758
C 1.669 -2.242 2.155
H -4.865 1.151 1.402
C 1.684 -0.273 0.162
O -0.163 -3.314 1.196
H -0.164 2.641 -1.189
C 0.715 -1.309 0.116
C -0.395 1.681 -1.657
F -1.860 -4.512 0.650
F -0.721 -3.621 -0.942
C -4.127 1.542 0.727
H -2.637 3.465 -1.265
N 3.588 0.713 1.340
C 2.795 1.680 -0.583
C -2.302 1.481 -0.373
C 2.630 -0.244 1.212
N 3.667 1.663 0.453
H 1.618 -3.023 2.899
H 3.340 -1.205 2.999
O -3.041 0.751 0.490

Vibrational wavenumbers, cm⁻¹: 17, 28, 31, 35, 66, 79, 90, 109, 140, 162, 189, 210, 252, 305, 314, 316, 343, 402, 441, 447, 465, 477, 491, 525, 548, 563, 605, 622, 628, 655, 680, 684, 704, 724, 734, 773, 779, 795, 818, 851, 872, 887, 896, 912, 929, 935, 979, 992, 995, 1009, 1059, 1077, 1099, 1107, 1119, 1134, 1161, 1184, 1219, 1235, 1238, 1247, 1263, 1283, 1293, 1298, 1305, 1308, 1328, 1379, 1386, 1412, 1434, 1438, 1487, 1502, 1522, 1547, 1570, 1581, 1628, 1659, 1674, 3025, 3056, 3077, 3107, 3179, 3208, 3222, 3260, 3287, 3293
Zero-point energy: 612 kJ/mol
Entropy at 298.15 K (vibrations below 60 cm^-1 counted as 60): 587.2 J/(mol K)
Rotational constants (GHz): 0.264, 0.241, 0.148

FC(F)(F)Oc1cccc(COc2ncc(OC(F)(F)F)nn2)c1, C12H7F6N3O3:

31
FC(F)(F)Oc1cccc(COc2ncc(OC(F)(F)F)nn2)c1 C12H7F6N3O3
N -0.448 1.148 -2.688
F -4.728 4.083 -0.332
C 0.427 -2.023 2.314
F 3.374 0.973 2.767
F -4.996 1.977 -0.650
C 0.122 -2.149 -1.468
C -4.119 2.911 -0.321
O 3.785 -0.804 1.485
H -1.180 3.059 -2.945
F 3.430 1.227 0.639
C 3.945 0.523 1.648
H -0.174 -2.246 3.183
C -2.284 1.932 -1.451
N -2.442 0.815 -0.805
N -1.593 -0.192 -1.075
C 1.965 -1.440 0.068
F -3.680 2.674 0.902
O -3.101 3.008 -1.228
C 1.719 -1.540 2.476
C -1.279 2.120 -2.418
H 0.730 -2.863 -2.018
C 0.669 -1.927 -0.086
F 5.240 0.767 1.713
C -0.099 -2.207 1.039
O 0.202 -0.957 -2.271
H -0.907 -2.499 -1.425
C 2.462 -1.246 1.344
H 2.148 -1.387 3.455
H 2.581 -1.205 -0.789
H -1.116 -2.553 0.915
C -0.655 0.019 -1.979

Vibrational wavenumbers, cm⁻¹: 5, 16, 19, 29, 52, 54, 73, 95, 103, 123, 177, 181, 256, 263, 300, 333, 346, 354, 368, 389, 418, 449, 465, 488, 506, 530, 539, 552, 567, 613, 629, 631, 641, 644, 666, 702, 714, 722, 768, 811, 822, 824, 856, 891, 908, 933, 945, 966, 987, 996, 1021, 1025, 1044, 1072, 1111, 1148, 1176, 1183, 1209, 1235, 1258, 1262, 1266, 1282, 1288, 1302, 1308, 1317, 1340, 1359, 1385, 1414, 1466, 1483, 1509, 1527, 1587, 1630, 1642, 1662, 3084, 3143, 3192, 3192, 3201, 3206, 3222
Zero-point energy: 517 kJ/mol
Entropy at 298.15 K (vibrations below 60 cm^-1 counted as 60): 615.0 J/(mol K)
Rotational constants (GHz): 0.369, 0.111, 0.104

FC(F)(F)Oc1cccc(Cl)c1, C7H4ClF3O:

16
FC(F)(F)Oc1cccc(Cl)c1 C7H4ClF3O
Cl -1.432 -3.176 -1.666
C 0.076 -1.470 -0.239
O 1.516 -0.194 1.057
F 2.288 1.865 0.687
H -2.067 1.592 -1.181
C 1.949 0.959 1.603
F 1.041 1.521 2.401
C -1.468 0.733 -0.919
H -0.121 1.888 0.284
C -1.812 -0.516 -1.414
F 3.016 0.675 2.322
H 0.684 -2.319 0.032
C 0.393 -0.207 0.241
C -0.365 0.907 -0.087
C -1.028 -1.608 -1.064
H -2.668 -0.649 -2.058

Vibrational wavenumbers, cm⁻¹: 17, 85, 134, 179, 209, 229, 349, 380, 430, 434, 456, 532, 574, 626, 644, 683, 688, 747, 784, 848, 886, 901, 978, 990, 1017, 1105, 1122, 1193, 1214, 1248, 1255, 1291, 1326, 1343, 1478, 1515, 1636, 1648, 3203, 3224, 3226, 3247
Zero-point energy: 264 kJ/mol
Entropy at 298.15 K (vibrations below 60 cm^-1 counted as 60): 415.7 J/(mol K)
Rotational constants (GHz): 2.058, 0.391, 0.349